# Computed effects of one substituent (gas phase, 298.15 K, from a machine-learned potential, ±0.03 eV)

## Addition of bromine to the C=C bond with BrBr

substituent: molecule; product; reaction enthalpy (eV)
- H: COC(=O)C1C=CC1; COC(=O)C1CC(Br)C1Br; -1.511
- dimethylamino: COC(=O)C1C=C(N(C)C)C1; COC(=O)C1CC(Br)(N(C)C)C1Br; -1.419
- 4-fluorophenyl: COC(=O)C1C=C(c2ccc(F)cc2)C1; COC(=O)C1CC(Br)(c2ccc(F)cc2)C1Br; -1.253
- 4-chlorophenyl: COC(=O)C1C=C(c2ccc(Cl)cc2)C1; COC(=O)C1CC(Br)(c2ccc(Cl)cc2)C1Br; -1.249
- 2-furyl: COC(=O)C1C=C(c2ccco2)C1; COC(=O)C1CC(Br)(c2ccco2)C1Br; -1.202

## Bond dissociation enthalpy

substituent: molecule; product; bond dissociation enthalpy (eV)
- dimethylamino: CN(C)CC(=O)c1cccc(C(C)(C)C)c1; CN(C)CC(=O)c1[c]c(C(C)(C)C)ccc1 + [H]; 4.761
- cyclopropyl: CC(C)(C)c1cccc(C(=O)CC2CC2)c1; CC(C)(C)c1[c]c(C(=O)CC2CC2)ccc1 + [H]; 4.786
- ethynyl: C#CCC(=O)c1cccc(C(C)(C)C)c1; C#CCC(=O)c1[c]c(C(C)(C)C)ccc1 + [H]; 4.792
- hydroxymethyl: CC(C)(C)c1cccc(C(=O)CCO)c1; CC(C)(C)c1[c]c(C(=O)CCO)ccc1 + [H]; 4.795
- formyl: CC(C)(C)c1cccc(C(=O)CC=O)c1; CC(C)(C)c1[c]c(C(=O)CC=O)ccc1 + [H]; 4.808

substituent: molecule; product; bond dissociation enthalpy (eV)
- benzyl: CP(C)(=O)c1cccc(CCc2ccccc2)c1; CP(C)(=O)c1c[c]cc(CCc2ccccc2)c1 + [H]; 4.877
- H: Cc1cccc(P(C)(C)=O)c1; Cc1c[c]cc(P(C)(C)=O)c1 + [H]; 4.879
- ethynyl: C#CCc1cccc(P(C)(C)=O)c1; C#CCc1c[c]cc(P(C)(C)=O)c1 + [H]; 4.883
- fluoro: CP(C)(=O)c1cccc(CF)c1; CP(C)(=O)c1c[c]cc(CF)c1 + [H]; 4.889
- carboxy: CP(C)(=O)c1cccc(CC(=O)O)c1; CP(C)(=O)c1c[c]cc(CC(=O)O)c1 + [H]; 4.889